## Computed reaction thermochemistry (isolated molecules, 298.15 K, ±0.019 to 0.04 eV)

reaction,ΔH (eV),Gibbs energy of reaction (eV)
CC(O)O + ClCl ⇌ OC(O)CCl + Cl,-1.180,-1.155
COC(=O)c1c[nH]c2ccccc12 + O[N+](=O)[O-] ⇌ COC(=O)c1c[nH]c2ccc([N+](=O)[O-])cc12 + O,-1.361,-1.295